Geometry and vibrations (computed, gas phase, Å, at the energy minimum)

O/N=C(/Cl)CCCl, C3H5Cl2NO:

12
O/N=C(/Cl)CCCl C3H5Cl2NO
O 1.18 1.42 1.04
N 0.07 1.91 0.34
C -0.35 1.03 -0.48
Cl -1.75 1.47 -1.39
C 0.19 -0.35 -0.69
C -0.45 -1.31 0.30
Cl 0.18 -2.96 0.06
H 1.42 2.17 1.58
H 1.27 -0.33 -0.54
H -0.02 -0.67 -1.71
H -0.21 -1.02 1.32
H -1.52 -1.35 0.17

Harmonic vibrations (cm^-1): 38, 88, 146, 223, 286, 337, 381, 413, 486, 574, 744, 786, 833, 956, 1025, 1059, 1124, 1211, 1282, 1314, 1366, 1390, 1485, 1498, 1681, 3085, 3098, 3142, 3166, 3841
Zero-point energy: 221.7 kJ/mol
Entropy at 298.15 K (vibrations below 60 cm^-1 counted as 60): 377.5 J/(mol K)
Rotational constants (GHz): 2.558, 0.922, 0.707

CC(=O)C/C=C/C=N/c1ccc(C(F)(F)F)cc1, C13H12F3NO:

30
CC(=O)C/C=C/C=N/c1ccc(C(F)(F)F)cc1 C13H12F3NO
C 5.50 -3.29 0.81
C 4.14 -2.91 0.28
O 3.27 -3.73 0.09
C 3.94 -1.43 -0.01
C 2.51 -1.09 -0.29
C 1.86 -0.08 0.30
C 0.47 0.21 -0.01
N -0.14 1.19 0.54
C -1.50 1.38 0.23
C -2.41 0.32 0.22
C -3.75 0.56 -0.07
C -4.18 1.85 -0.36
C -5.60 2.11 -0.72
F -6.02 3.31 -0.30
F -5.79 2.08 -2.05
F -6.43 1.20 -0.20
C -3.27 2.91 -0.33
C -1.94 2.68 -0.03
H 6.29 -2.83 0.22
H 5.60 -2.93 1.83
H 5.61 -4.37 0.80
H 4.56 -1.21 -0.88
H 4.34 -0.84 0.81
H 1.99 -1.71 -1.01
H 2.34 0.56 1.03
H -0.02 -0.43 -0.75
H -2.08 -0.68 0.47
H -4.46 -0.25 -0.07
H -3.61 3.92 -0.54
H -1.23 3.49 0.01

Harmonic vibrations (cm^-1): 5, 26, 29, 30, 51, 74, 112, 112, 153, 170, 194, 210, 238, 310, 327, 346, 392, 416, 429, 447, 458, 473, 517, 560, 585, 606, 614, 646, 660, 754, 771, 781, 845, 848, 853, 869, 878, 966, 971, 986, 989, 1014, 1033, 1041, 1089, 1115, 1125, 1173, 1175, 1190, 1194, 1204, 1221, 1247, 1286, 1320, 1327, 1337, 1355, 1358, 1395, 1405, 1444, 1452, 1474, 1487, 1551, 1623, 1658, 1669, 1709, 1779, 3013, 3036, 3045, 3080, 3116, 3166, 3168, 3176, 3192, 3201, 3213, 3215
Zero-point energy: 590.8 kJ/mol
Entropy at 298.15 K (vibrations below 60 cm^-1 counted as 60): 568.2 J/(mol K)
Rotational constants (GHz): 1.525, 0.102, 0.098

CC(=O)C/C=C/C=N\c1ccc(C(F)(F)F)cc1, C13H12F3NO:

30
CC(=O)C/C=C/C=N\c1ccc(C(F)(F)F)cc1 C13H12F3NO
C -1.96 -1.11 -4.74
C -1.42 0.13 -4.09
O -1.94 1.21 -4.22
C -0.16 -0.06 -3.25
C 0.17 1.13 -2.42
C 0.40 1.08 -1.10
C 0.74 2.29 -0.36
N 0.95 2.40 0.90
C 0.79 1.27 1.73
C -0.48 0.78 2.03
C -0.62 -0.28 2.91
C 0.50 -0.87 3.49
C 0.36 -1.99 4.46
F 1.30 -2.92 4.29
F -0.83 -2.61 4.36
F 0.46 -1.57 5.73
C 1.77 -0.37 3.19
C 1.91 0.70 2.33
H -1.17 -1.64 -5.27
H -2.76 -0.85 -5.43
H -2.34 -1.79 -3.97
H 0.65 -0.26 -3.97
H -0.26 -0.96 -2.64
H 0.20 2.09 -2.93
H 0.36 0.14 -0.57
H 0.83 3.20 -0.94
H -1.35 1.24 1.58
H -1.61 -0.66 3.15
H 2.64 -0.83 3.64
H 2.89 1.10 2.11

Harmonic vibrations (cm^-1): 4, 17, 21, 29, 51, 68, 106, 114, 146, 166, 194, 220, 264, 319, 323, 332, 403, 411, 421, 465, 476, 503, 549, 574, 586, 600, 617, 648, 673, 751, 771, 784, 823, 846, 851, 871, 876, 965, 968, 973, 986, 1006, 1033, 1040, 1089, 1108, 1124, 1159, 1174, 1187, 1191, 1201, 1220, 1227, 1292, 1319, 1330, 1337, 1358, 1360, 1400, 1425, 1443, 1454, 1474, 1486, 1549, 1622, 1661, 1671, 1705, 1780, 3015, 3044, 3082, 3114, 3117, 3166, 3167, 3176, 3193, 3196, 3210, 3214
Zero-point energy: 591.5 kJ/mol
Entropy at 298.15 K (vibrations below 60 cm^-1 counted as 60): 568.0 J/(mol K)
Rotational constants (GHz): 0.729, 0.148, 0.133